Geometry and vibrations of COC[C@H]1C[C@@H]1/C=C\OC(F)(F)F, C8H11F3O2 (calculated, gas phase, Å, at the energy minimum)

Frequencies (harmonic, cm-1): 2, 21, 58, 72, 103, 124, 164, 198, 234, 262, 319, 352, 387, 434, 446, 512, 546, 570, 623, 639, 728, 743, 810, 853, 886, 920, 926, 952, 982, 1007, 1058, 1079, 1089, 1122, 1148, 1183, 1194, 1198, 1207, 1226, 1232, 1264, 1276, 1308, 1321, 1343, 1382, 1425, 1464, 1479, 1497, 1500, 1507, 1519, 1735, 2969, 2998, 3066, 3090, 3140, 3141, 3161, 3179, 3187, 3233, 3235
Zero-point energy: 5.085 eV
Entropy at 298.15 K (vibrations below 60 cm^-1 counted as 60): 484.4 J/(mol K)
Rotational constants (GHz): 1.341, 0.377, 0.324

24
COC[C@H]1C[C@@H]1/C=C\OC(F)(F)F
H -1.71 2.54 1.05
H -0.66 0.57 -3.12
C -0.43 -0.32 2.57
H 0.45 -3.17 1.25
H -0.07 -1.76 0.30
C -0.89 0.94 -1.03
F 2.93 -0.53 -2.90
O 1.13 0.31 -2.06
H 1.40 -1.67 1.31
C -1.12 0.44 1.48
H -0.95 -0.18 3.52
C 0.39 -2.08 1.24
H -2.12 0.09 1.24
C -0.31 0.98 0.32
C -0.88 1.92 1.35
O -0.39 -1.71 2.36
H -0.19 2.38 2.04
H -1.93 1.18 -1.15
F 1.53 0.40 -4.24
C 1.65 -0.32 -3.13
H 0.59 0.08 2.69
H 0.75 0.80 0.38
C -0.23 0.60 -2.13
F 1.06 -1.49 -3.36